Conformers of C#C[C@@H](C=C)C[C@@H](N)C=C, calculated (isolated molecules, atoms numbered as in the SMILES, hydrogens last, machine-learned potential, ±0.1 kcal/mol):

conformer: shape | ΔE (kcal/mol)
- 1: C2-C3-C4-C5 5°; C2-C3-C6-C7 66°; C3-C6-C7-N8 64°; C6-C7-N8-H19 68°; C6-C7-C9-C10 121° | 0.00
- 2: C2-C3-C4-C5 124°; C2-C3-C6-C7 64°; C3-C6-C7-N8 63°; C6-C7-N8-H19 70°; C6-C7-C9-C10 -122° | 0.82
- 3: C2-C3-C4-C5 -123°; C2-C3-C6-C7 64°; C3-C6-C7-N8 62°; C6-C7-N8-H19 -166°; C6-C7-C9-C10 -4° | 1.22
- 4: C2-C3-C4-C5 -115°; C2-C3-C6-C7 169°; C3-C6-C7-N8 75°; C6-C7-N8-H19 -64°; C6-C7-C9-C10 117° | 1.92
- 5: C2-C3-C4-C5 115°; C2-C3-C6-C7 165°; C3-C6-C7-N8 172°; C6-C7-N8-H19 175°; C6-C7-C9-C10 121° | 1.96